**Calculated geometry of CC[C@H]1C[C@H](N)CS1, C6H13NS (isolated molecules, Å, at the energy minimum)**

21
C6H13NS
C 0.8475 1.9396 0.3537
H 0.7143 -1.2287 1.5507
C 0.8354 -0.4249 0.8255
N -0.2804 1.0502 2.4169
H -2.2538 -1.6718 -1.7425
H 0.5397 2.9324 0.6759
H 1.7647 1.0534 2.1010
H -0.2158 1.9130 2.9416
H -1.2569 -0.6033 0.3315
C 0.8560 0.9343 1.5092
H -1.4187 -0.5018 -2.7645
H -1.1380 1.1120 1.8789
C -0.1496 -1.4479 -1.2903
S -0.3706 1.2973 -0.8400
H 1.8272 2.0050 -0.1181
C -0.3103 -0.4202 -0.1823
H -1.1835 -2.2274 -3.0280
H 1.7758 -0.5731 0.2892
H 0.7814 -1.2426 -1.8228
H -0.0458 -2.4311 -0.8223
C -1.3186 -1.4644 -2.2633

Rotational constants (GHz): 3.034, 1.189, 1.017